Bond strengths (computed, gas phase, 298.15 K, machine-learned potential, ±1.8 kJ/mol)

Oc1c[nH]cn1

{"bond": "O-H", "radicals_formed": "[O]c1c[nH]cn1 + [H] (hydrogen atom)", "bond_dissociation_enthalpy_kj_per_mol": 348.7}
{"bond": "N-H", "radicals_formed": "OC1=C[N]C=N1 + [H] (hydrogen atom)", "bond_dissociation_enthalpy_kj_per_mol": 363.2}
{"bond": "C-O", "radicals_formed": "[OH] (hydroxyl radical) + [c]1c[nH]cn1", "bond_dissociation_enthalpy_kj_per_mol": 490.0}
{"bond": "C-H", "radicals_formed": "Oc1c[nH][c]n1 + [H] (hydrogen atom)", "bond_dissociation_enthalpy_kj_per_mol": 492.2}
{"bond": "C-H", "radicals_formed": "Oc1[c][nH]cn1 + [H] (hydrogen atom)", "bond_dissociation_enthalpy_kj_per_mol": 499.4}

Oc1nc(C(F)(F)F)c[nH]1

{"bond": "O-H", "radicals_formed": "[O]c1nc(C(F)(F)F)c[nH]1 + [H] (hydrogen atom)", "bond_dissociation_enthalpy_kj_per_mol": 342.5}
{"bond": "N-H", "radicals_formed": "OC1=NC(C(F)(F)F)=C[N]1 + [H] (hydrogen atom)", "bond_dissociation_enthalpy_kj_per_mol": 382.8}
{"bond": "C-C", "radicals_formed": "Oc1n[c]c[nH]1 + F[C](F)F", "bond_dissociation_enthalpy_kj_per_mol": 487.1}
{"bond": "C-O", "radicals_formed": "[OH] (hydroxyl radical) + FC(F)(F)c1c[nH][c]n1", "bond_dissociation_enthalpy_kj_per_mol": 504.1}
{"bond": "C-F", "radicals_formed": "Oc1nc([C](F)F)c[nH]1 + [F] (fluorine atom)", "bond_dissociation_enthalpy_kj_per_mol": 507.5}
{"bond": "C-H", "radicals_formed": "Oc1nc(C(F)(F)F)[c][nH]1 + [H] (hydrogen atom)", "bond_dissociation_enthalpy_kj_per_mol": 511.5}

Oc1nc(Cl)c[nH]1

{"bond": "O-H", "radicals_formed": "[O]c1nc(Cl)c[nH]1 + [H] (hydrogen atom)", "bond_dissociation_enthalpy_kj_per_mol": 322.7}
{"bond": "N-H", "radicals_formed": "OC1=NC(Cl)=C[N]1 + [H] (hydrogen atom)", "bond_dissociation_enthalpy_kj_per_mol": 355.0}
{"bond": "C-Cl", "radicals_formed": "Oc1n[c]c[nH]1 + [Cl] (chlorine atom)", "bond_dissociation_enthalpy_kj_per_mol": 420.3}
{"bond": "C-O", "radicals_formed": "[OH] (hydroxyl radical) + Clc1c[nH][c]n1", "bond_dissociation_enthalpy_kj_per_mol": 501.5}
{"bond": "C-H", "radicals_formed": "Oc1nc(Cl)[c][nH]1 + [H] (hydrogen atom)", "bond_dissociation_enthalpy_kj_per_mol": 512.4}